**Reaction energies (calculated, gas phase, 298.15 K, machine-learned potential, ±2 kJ/mol)**

reaction	reaction enthalpy (kJ/mol)	ΔG (kJ/mol)
FCCCBr + methane (C) -> bromomethane (CBr) + CCCF	17.7	12.2
FCCCBr + ammonia (N) -> NCCCF + hydrogen bromide (Br)	23.0	25.2
FCCCBr + methane (C) -> bromoethane (CCBr) + CCF	10.0	1.7
FCCCBr -> C=CCF + hydrogen bromide (Br)	77.1	33.3
CSC(O)S + hydrogen peroxide (OO) -> CS(=O)C(O)S + water (O)	-224.4	-215.5
CSC(O)S + chlorine (ClCl) -> CSC(O)(S)Cl + hydrogen chloride (Cl)	-116.2	-112.0
CSC(O)S + chlorine (ClCl) -> OC(S)SCCl + hydrogen chloride (Cl)	-112.9	-109.3
CSC(O)S -> CSC(=O)S + hydrogen ([H][H])	15.4	-20.0
FC(F)C#CCC1CO1 + methane (C) -> CC#CC(F)F + methyloxirane (CC1CO1)	3.3	-6.9
FC(F)C#CCC1CO1 + hydrogen ([H][H]) -> FC(F)C=CCC1CO1	-190.1	-151.1
FC(F)C#CCC1CO1 + water (O) -> OCC(O)CC#CC(F)F	-101.5	-55.4
FC(F)C#CCC1CO1 + chlorine (ClCl) -> FC(F)C#CC(Cl)C1CO1 + hydrogen chloride (Cl)	-103.5	-100.9
CC1CN(P(C)C)CN1 + chlorine (ClCl) -> CC1CN(P(C)C)C(Cl)N1 + hydrogen chloride (Cl)	-166.5	-164.2
CC1CN(P(C)C)CN1 + chlorine (ClCl) -> CC1CN(P(C)CCl)CN1 + hydrogen chloride (Cl)	-119.6	-114.6